Relaxed molecules: computed positions (Å); atoms in the order of the SMILES, hydrogens last

**O=P(O)(O)OCc1ccc(Cl)cc1**

Bonds of each atom but hydrogen, with their lengths:
O1: P2 1.458
P2: O1 1.458, O3 1.576, O4 1.570, O5 1.585
O3: P2 1.576, H14 0.962
O4: P2 1.570, H15 0.960
O5: P2 1.585, C6 1.446
C6: O5 1.446, C7 1.501, H16 1.086, H17 1.088
C7: C6 1.501, C8 1.395, C13 1.394
C8: C7 1.395, C9 1.392, H18 1.082
C9: C8 1.392, C10 1.388, H19 1.080
C10: C9 1.388, Cl11 1.730, C12 1.389
Cl11: C10 1.730
C12: C10 1.389, C13 1.388, H20 1.081
C13: C7 1.394, C12 1.388, H21 1.082

Double bond: O1=P2
Aromatic bonds: C7:C8, C7:C13, C8:C9, C9:C10, C10:C12, C12:C13

Angles: O1–P2–O3 117°, O1–P2–O4 118°, O1–P2–O5 113°, O3–P2–O4 98°, O3–P2–O5 107°, O4–P2–O5 103°, P2–O5–C6 118°, O5–C6–C7 111°, C6–C7–C8 120°, C6–C7–C13 120°, C8–C7–C13 119°, C7–C8–C9 121°, C8–C9–C10 119°, C9–C10–Cl11 119°, C9–C10–C12 121°, Cl11–C10–C12 119°, C10–C12–C13 119°, C7–C13–C12 121°

21
O=P(O)(O)OCc1ccc(Cl)cc1
O 2.392 0.787 -1.417
P 1.863 1.596 -0.325
O 1.900 0.950 1.112
O 2.599 2.941 0.012
O 0.371 2.072 -0.568
C -0.516 1.166 -1.263
C -0.799 -0.060 -0.444
C -0.096 -1.242 -0.676
C -0.312 -2.363 0.120
C -1.239 -2.290 1.151
Cl -1.514 -3.679 2.145
C -1.951 -1.123 1.399
C -1.724 -0.013 0.598
H 1.570 0.046 1.103
H 3.020 3.315 -0.766
H -1.420 1.744 -1.430
H -0.066 0.900 -2.217
H 0.635 -1.278 -1.473
H 0.226 -3.282 -0.057
H -2.668 -1.092 2.207
H -2.268 0.903 0.789

**C#CC/C=C(\O)CN**

Bonds of each atom but hydrogen, with their lengths:
C1: C2 1.206, H9 1.061
C2: C1 1.206, C3 1.464
C3: C2 1.464, C4 1.502, H10 1.091, H11 1.089
C4: C3 1.502, C5 1.335, H12 1.081
C5: C4 1.335, O6 1.362, C7 1.501
O6: C5 1.362, H13 0.968
C7: C5 1.501, N8 1.465, H14 1.091, H15 1.091
N8: C7 1.465, H16 1.011, H17 1.010

Double bond: C4=C5
Triple bond: C1#C2

Angles: C1–C2–C3 179°, C2–C3–C4 112°, C3–C4–C5 123°, C4–C5–O6 122°, C4–C5–C7 124°, O6–C5–C7 114°, C5–C7–N8 108°

17
C#CC/C=C(\O)CN
C 3.285 1.352 -1.600
C 2.711 0.631 -0.822
C 1.991 -0.251 0.098
C 0.579 -0.497 -0.351
C -0.479 -0.381 0.455
O -0.351 -0.029 1.764
C -1.894 -0.651 0.034
N -2.759 0.365 0.639
H 3.793 1.992 -2.277
H 2.537 -1.193 0.171
H 1.982 0.189 1.094
H 0.408 -0.790 -1.377
H -1.233 0.268 2.032
H -2.204 -1.616 0.439
H -1.948 -0.706 -1.054
H -2.691 1.239 0.135
H -3.727 0.078 0.621

**Cc1ccc(N[C@H](CO)C(=O)O)cc1**

Bonds of each atom but hydrogen, with their lengths:
C1: C2 1.502, H15 1.089, H16 1.090, H17 1.090
C2: C1 1.502, C3 1.398, C14 1.388
C3: C2 1.398, C4 1.383, H18 1.083
C4: C3 1.383, C5 1.401, H19 1.083
C5: C4 1.401, N6 1.400, C13 1.392
N6: C5 1.400, C7 1.444, H20 1.011
C7: N6 1.444, C8 1.530, C10 1.515, H21 1.097
C8: C7 1.530, O9 1.409, H22 1.093, H23 1.086
O9: C8 1.409, H24 0.963
C10: C7 1.515, O11 1.204, O12 1.340
O11: C10 1.204
O12: C10 1.340, H25 0.965
C13: C5 1.392, C14 1.395, H26 1.081
C14: C2 1.388, C13 1.395, H27 1.083

Double bond: C10=O11
Aromatic bonds: C2:C3, C2:C14, C3:C4, C4:C5, C5:C13, C13:C14

Angles: C1–C2–C3 121°, C1–C2–C14 122°, C3–C2–C14 117°, C2–C3–C4 121°, C3–C4–C5 121°, C4–C5–N6 119°, C4–C5–C13 118°, N6–C5–C13 123°, C5–N6–C7 120°, N6–C7–C8 111°, N6–C7–C10 108°, C8–C7–C10 110°, C7–C8–O9 110°, C7–C10–O11 125°, C7–C10–O12 112°, O11–C10–O12 123°, C5–C13–C14 120°, C2–C14–C13 122°

27
Cc1ccc(N[C@H](CO)C(=O)O)cc1
C -2.034 1.848 3.586
C -1.261 1.353 2.397
C -0.125 2.032 1.946
C 0.613 1.569 0.872
C 0.239 0.400 0.197
N 1.043 -0.051 -0.856
C 0.503 -0.944 -1.854
C 0.821 -2.400 -1.506
O 2.215 -2.588 -1.418
C 1.131 -0.589 -3.186
O 1.895 0.324 -3.363
O 0.721 -1.407 -4.165
C -0.895 -0.281 0.632
C -1.627 0.199 1.718
H -2.243 2.914 3.506
H -1.477 1.691 4.510
H -2.985 1.324 3.678
H 0.186 2.942 2.445
H 1.490 2.112 0.541
H 1.595 0.681 -1.282
H -0.582 -0.827 -1.968
H 0.329 -2.650 -0.563
H 0.454 -3.063 -2.284
H 2.537 -1.921 -0.802
H 1.175 -1.125 -4.969
H -1.215 -1.192 0.147
H -2.503 -0.350 2.039

**NCCN(C=O)CS**

Bonds of each atom but hydrogen, with their lengths:
N1: C2 1.449, H9 1.013, H10 1.011
C2: N1 1.449, C3 1.530, H11 1.092, H12 1.091
C3: C2 1.530, N4 1.450, H13 1.091, H14 1.094
N4: C3 1.450, C5 1.356, C7 1.440
C5: N4 1.356, O6 1.217, H15 1.099
O6: C5 1.217
C7: N4 1.440, S8 1.824, H16 1.086, H17 1.087
S8: C7 1.824, H18 1.339

Double bond: C5=O6

Angles: N1–C2–C3 116°, C2–C3–N4 114°, C3–N4–C5 122°, C3–N4–C7 120°, C5–N4–C7 117°, N4–C5–O6 124°, N4–C7–S8 115°

18
NCCN(C=O)CS
N -1.909 1.050 -0.020
C -1.655 -0.276 0.506
C -0.617 -1.106 -0.253
N 0.685 -0.474 -0.336
C 1.114 0.131 -1.471
O 2.131 0.795 -1.546
C 1.471 -0.281 0.855
S 1.302 1.363 1.626
H -1.086 1.631 0.082
H -2.153 1.019 -1.001
H -1.348 -0.168 1.548
H -2.588 -0.842 0.514
H -0.962 -1.272 -1.275
H -0.508 -2.086 0.220
H 0.452 -0.047 -2.330
H 2.519 -0.430 0.614
H 1.162 -1.004 1.605
H 1.987 1.995 0.664

**CO/C=C/[C@H]1C[C@@H]1N(C)C**

Bonds of each atom but hydrogen, with their lengths:
C1: O2 1.412, H11 1.084, H12 1.092, H13 1.093
O2: C1 1.412, C3 1.356
C3: O2 1.356, C4 1.337, H14 1.082
C4: C3 1.337, C5 1.475, H15 1.082
C5: C4 1.475, C6 1.513, C7 1.502, H16 1.082
C6: C5 1.513, C7 1.495, H17 1.080, H18 1.080
C7: C5 1.502, C6 1.495, N8 1.431, H19 1.092
N8: C7 1.431, C9 1.454, C10 1.453
C9: N8 1.454, H20 1.089, H21 1.101, H22 1.088
C10: N8 1.453, H23 1.101, H24 1.089, H25 1.089

Double bond: C3=C4

Angles: C1–O2–C3 116°, O2–C3–C4 128°, C3–C4–C5 122°, C4–C5–C6 120°, C4–C5–C7 120°, C6–C5–C7 59°, C5–C6–C7 60°, C5–C7–C6 61°, C5–C7–N8 118°, C6–C7–N8 118°, C7–N8–C9 110°, C7–N8–C10 111°, C9–N8–C10 111°

25
CO/C=C/[C@H]1C[C@@H]1N(C)C
C -3.521 -0.017 -2.304
O -3.730 0.297 -0.943
C -2.669 0.090 -0.124
C -1.462 -0.382 -0.451
C -0.398 -0.552 0.557
C 0.579 -1.702 0.444
C 1.037 -0.301 0.192
N 1.874 0.316 1.175
C 1.723 1.762 1.136
C 3.264 -0.059 0.981
H -4.449 0.207 -2.817
H -3.276 -1.074 -2.427
H -2.713 0.588 -2.722
H -2.914 0.362 0.894
H -1.226 -0.656 -1.471
H -0.655 -0.266 1.568
H 0.472 -2.365 -0.402
H 0.907 -2.161 1.365
H 1.228 -0.024 -0.847
H 2.311 2.213 1.934
H 2.056 2.188 0.177
H 0.676 2.021 1.281
H 3.656 0.282 0.010
H 3.358 -1.143 1.028
H 3.874 0.380 1.769

**C=C[C@H](O/C=C/P(C)C)[C@H]1CO1**

Bonds of each atom but hydrogen, with their lengths:
C1: C2 1.330, H13 1.079, H14 1.083
C2: C1 1.330, C3 1.500, H15 1.084
C3: C2 1.500, O4 1.420, C10 1.509, H16 1.095
O4: C3 1.420, C5 1.352
C5: O4 1.352, C6 1.340, H17 1.082
C6: C5 1.340, P7 1.804, H18 1.084
P7: C6 1.804, C8 1.838, C9 1.839
C8: P7 1.838, H19 1.090, H20 1.090, H21 1.091
C9: P7 1.839, H22 1.090, H23 1.091, H24 1.088
C10: C3 1.509, C11 1.460, O12 1.419, H25 1.086
C11: C10 1.460, O12 1.434, H26 1.082, H27 1.080
O12: C10 1.419, C11 1.434

Double bonds: C1=C2, C5=C6

Angles: C1–C2–C3 124°, C2–C3–O4 111°, C2–C3–C10 110°, O4–C3–C10 107°, C3–O4–C5 118°, O4–C5–C6 129°, C5–C6–P7 119°, C6–P7–C8 100°, C6–P7–C9 100°, C8–P7–C9 98°, C3–C10–C11 123°, C3–C10–O12 117°, C11–C10–O12 60°, C10–C11–O12 59°, C10–O12–C11 62°

27
C=C[C@H](O/C=C/P(C)C)[C@H]1CO1
C -0.130 0.082 2.733
C 0.944 0.195 1.956
C 1.031 1.131 0.787
O 1.622 0.497 -0.338
C 0.838 -0.309 -1.089
C -0.444 -0.648 -0.897
P -1.243 -1.732 -2.098
C -1.990 -2.960 -0.952
C -2.751 -0.740 -2.451
C 1.888 2.323 1.138
C 3.270 2.462 0.687
O 2.210 3.215 0.082
H -0.137 -0.569 3.593
H -1.032 0.644 2.526
H 1.842 -0.375 2.163
H 0.035 1.497 0.517
H 1.396 -0.684 -1.937
H -0.999 -0.297 -0.035
H -1.204 -3.579 -0.520
H -2.667 -3.608 -1.508
H -2.546 -2.480 -0.145
H -3.442 -1.334 -3.049
H -3.256 -0.429 -1.535
H -2.476 0.144 -3.023
H 1.590 2.807 2.063
H 3.961 3.048 1.279
H 3.692 1.696 0.053

**c1ccc([C@H](c2cccs2)C2CCC2)cc1**

Bonds of each atom but hydrogen, with their lengths:
C1: C2 1.393, C16 1.390, H17 1.081
C2: C1 1.393, C3 1.389, H18 1.080
C3: C2 1.389, C4 1.395, H19 1.084
C4: C3 1.395, C5 1.516, C15 1.394
C5: C4 1.516, C6 1.503, C11 1.524, H20 1.095
C6: C5 1.503, C7 1.369, S10 1.724
C7: C6 1.369, C8 1.423, H21 1.079
C8: C7 1.423, C9 1.363, H22 1.080
C9: C8 1.363, S10 1.712, H23 1.077
S10: C6 1.724, C9 1.712
C11: C5 1.524, C12 1.546, C14 1.545, H24 1.093
C12: C11 1.546, C13 1.543, H25 1.089, H26 1.092
C13: C12 1.543, C14 1.545, H27 1.088, H28 1.089
C14: C11 1.545, C13 1.545, H29 1.088, H30 1.090
C15: C4 1.394, C16 1.392, H31 1.082
C16: C1 1.390, C15 1.392, H32 1.082

Aromatic bonds: C1:C2, C1:C16, C2:C3, C3:C4, C4:C15, C6:C7, C6:S10, C7:C8, C8:C9, C9:S10, C15:C16

Angles: C2–C1–C16 120°, C1–C2–C3 120°, C2–C3–C4 121°, C3–C4–C5 121°, C3–C4–C15 119°, C5–C4–C15 120°, C4–C5–C6 112°, C4–C5–C11 110°, C6–C5–C11 112°, C5–C6–C7 129°, C5–C6–S10 120°, C7–C6–S10 110°, C6–C7–C8 113°, C7–C8–C9 112°, C8–C9–S10 112°, C6–S10–C9 92°, C5–C11–C12 119°, C5–C11–C14 118°, C12–C11–C14 88°, C11–C12–C13 88°, C12–C13–C14 88°, C11–C14–C13 88°, C4–C15–C16 121°, C1–C16–C15 120°

32
c1ccc([C@H](c2cccs2)C2CCC2)cc1
C -0.622 3.524 1.742
C -1.184 2.310 2.129
C -1.001 1.176 1.348
C -0.255 1.235 0.171
C 0.004 -0.014 -0.648
C -1.240 -0.832 -0.856
C -1.577 -2.047 -0.323
C -2.864 -2.499 -0.729
C -3.484 -1.619 -1.565
S -2.511 -0.241 -1.860
C 1.113 -0.835 -0.002
C 1.758 -1.993 -0.797
C 3.118 -1.584 -0.193
C 2.514 -0.194 0.107
C 0.300 2.455 -0.211
C 0.119 3.594 0.568
H -0.768 4.408 2.346
H -1.768 2.250 3.035
H -1.455 0.237 1.643
H 0.372 0.307 -1.628
H -0.926 -2.604 0.333
H -3.304 -3.434 -0.415
H -4.454 -1.707 -2.024
H 0.791 -1.181 0.983
H 1.397 -3.005 -0.622
H 1.719 -1.785 -1.868
H 3.994 -1.629 -0.836
H 3.322 -2.133 0.725
H 2.779 0.299 1.040
H 2.686 0.495 -0.720
H 0.873 2.514 -1.127
H 0.553 4.534 0.255

**Nc1ccc(CBc2ccc([N+](=O)[O-])cc2)cc1**

Bonds of each atom but hydrogen, with their lengths:
N1: C2 1.393, H19 1.005, H20 1.007
C2: N1 1.393, C3 1.397, C18 1.397
C3: C2 1.397, C4 1.386, H21 1.083
C4: C3 1.386, C5 1.398, H22 1.082
C5: C4 1.398, C6 1.519, C17 1.397
C6: C5 1.519, B7 1.558, H23 1.088, H24 1.087
B7: C6 1.558, C8 1.561, H25 1.195
C8: B7 1.561, C9 1.403, C16 1.402
C9: C8 1.403, C10 1.387, H26 1.081
C10: C9 1.387, C11 1.388, H27 1.078
C11: C10 1.388, N12 1.470, C15 1.386
N12: C11 1.470, O13 1.222, O14 1.222
O13: N12 1.222
O14: N12 1.222
C15: C11 1.386, C16 1.389, H28 1.079
C16: C8 1.402, C15 1.389, H29 1.081
C17: C5 1.397, C18 1.386, H30 1.082
C18: C2 1.397, C17 1.386, H31 1.082

Double bond: N12=O13
Aromatic bonds: C2:C3, C2:C18, C3:C4, C4:C5, C5:C17, C8:C9, C8:C16, C9:C10, C10:C11, C11:C15, C15:C16, C17:C18

Angles: N1–C2–C3 121°, N1–C2–C18 121°, C3–C2–C18 119°, C2–C3–C4 121°, C3–C4–C5 121°, C4–C5–C6 121°, C4–C5–C17 118°, C6–C5–C17 121°, C5–C6–B7 95°, C6–B7–C8 124°, B7–C8–C9 123°, B7–C8–C16 119°, C9–C8–C16 118°, C8–C9–C10 122°, C9–C10–C11 118°, C10–C11–N12 119°, C10–C11–C15 123°, N12–C11–C15 119°, C11–N12–O13 118°, C11–N12–O14 118°, O13–N12–O14 125°, C11–C15–C16 118°, C8–C16–C15 122°, C5–C17–C18 121°, C2–C18–C17 120°

31
Nc1ccc(CBc2ccc([N+](=O)[O-])cc2)cc1
N 4.562 1.323 -1.127
C 3.396 1.280 -0.366
C 3.444 0.963 0.994
C 2.291 0.986 1.763
C 1.056 1.341 1.213
C -0.209 1.323 2.053
B -0.502 -0.189 1.818
C -1.420 -0.730 0.677
C -2.308 0.091 -0.034
C -3.131 -0.416 -1.029
C -3.056 -1.773 -1.312
N -3.924 -2.324 -2.363
O -4.634 -1.543 -2.979
O -3.880 -3.530 -2.558
C -2.200 -2.629 -0.638
C -1.392 -2.095 0.357
C 1.015 1.632 -0.153
C 2.162 1.613 -0.931
H 5.311 0.748 -0.783
H 4.422 1.197 -2.116
H 4.392 0.703 1.449
H 2.349 0.735 2.814
H -0.937 2.027 1.656
H 0.021 1.584 3.083
H 0.085 -0.992 2.480
H -2.365 1.145 0.198
H -3.820 0.206 -1.578
H -2.184 -3.678 -0.892
H -0.721 -2.747 0.899
H 0.070 1.885 -0.616
H 2.107 1.862 -1.983